Conformers of CCOc1cccc([C@@H](Nc2nccnn2)B(O)O)c1OC (calculated, isolated molecules, atoms numbered as in the SMILES, hydrogens last, machine-learned potential, ±0.1 kcal/mol)

conformer  shape                                                                                          energy above the lowest (kcal/mol)
1          C1-C2-O3-C4 -180°; C2-O3-C4-C5 0°; C7-C8-C9-N10 112°; C8-C9-N10-C11 -75°; C9-N10-C11-N12 -21°  0.00
2          C1-C2-O3-C4 180°; C2-O3-C4-C5 -1°; C7-C8-C9-N10 -20°; C8-C9-N10-C11 -72°; C9-N10-C11-N12 -1°   0.47
3          C1-C2-O3-C4 78°; C2-O3-C4-C5 5°; C7-C8-C9-N10 -26°; C8-C9-N10-C11 -164°; C9-N10-C11-N12 166°   2.64